Reaction thermochemistry (computed, isolated molecules, 298.15 K, ±2 kJ/mol):

reaction: type; heat of reaction (kJ/mol); ΔG (kJ/mol)
C=CCN=CCSC + C -> C=CC + CN=CCSC: exchange of groups with methane; 14.1; 5.1
CSC1=NOCC1 + OO -> CS(=O)C1=NOCC1 + O: oxidation of the sulfur atom with hydrogen peroxide; -189.2; -184.8